Isomers of C14H12FNO, calculated (isolated molecules, 298.15 K, from a machine-learned potential, ±0.012 eV)

isomer	ΔH relative to the lowest isomer listed (eV)
Fc1ccc(C/N=C\Oc2ccccc2)cc1	0.022
Fc1ccc(C/N=C/Oc2ccccc2)cc1	0.000